A relaxed molecule: calculated positions (Å); atoms in the order of the SMILES, hydrogens last

## CC#C[C@@H](C[S@](C)=O)OC(C)=O

C1: at (2.771, 3.008, 1.104)
C2: at (1.617, 2.261, 0.617)
C3: at (0.655, 1.647, 0.229)
C4: at (-0.484, 0.890, -0.282)
C5: at (-0.049, -0.211, -1.249)
S6: at (0.703, -1.606, -0.366)
C7: at (1.364, -2.385, -1.845)
O8: at (-0.414, -2.474, 0.085)
O9: at (-1.155, 0.317, 0.852)
C10: at (-2.393, -0.173, 0.595)
C11: at (-2.906, -0.942, 1.768)
O12: at (-2.956, -0.007, -0.455)
H13: at (2.499, 3.606, 1.971)
H14: at (3.147, 3.676, 0.333)
H15: at (3.573, 2.331, 1.394)
H16: at (-1.178, 1.551, -0.801)
H17: at (0.677, 0.192, -1.955)
H18: at (-0.909, -0.624, -1.775)
H19: at (1.758, -3.348, -1.532)
H20: at (0.558, -2.526, -2.562)
H21: at (2.161, -1.769, -2.259)
H22: at (-3.961, -1.151, 1.631)
H23: at (-2.734, -0.391, 2.689)
H24: at (-2.340, -1.873, 1.813)